Relaxed molecules: calculated positions (Å); atoms in the order of the SMILES, hydrogens last

| atom | x (Å) | y (Å) | z (Å) |
| --- | --- | --- | --- |
| C1 | -1.683 | -2.344 | -1.971 |
| C2 | -1.807 | -1.206 | -1.593 |
| C3 | -1.955 | 0.162 | -1.101 |
| C4 | -2.127 | 0.190 | 0.397 |
| N5 | -1.770 | 1.446 | 1.059 |
| C6 | -0.953 | 0.250 | 1.307 |
| C7 | 0.443 | 0.256 | 0.796 |
| C8 | 1.033 | 1.413 | 0.295 |
| C9 | 2.334 | 1.391 | -0.194 |
| C10 | 3.045 | 0.201 | -0.175 |
| Cl11 | 4.668 | 0.165 | -0.783 |
| C12 | 2.479 | -0.966 | 0.323 |
| C13 | 1.179 | -0.930 | 0.806 |
| H14 | -1.567 | -3.341 | -2.317 |
| H15 | -1.077 | 0.748 | -1.370 |
| H16 | -2.816 | 0.634 | -1.575 |
| H17 | -2.992 | -0.346 | 0.768 |
| H18 | -2.382 | 1.623 | 1.846 |
| H19 | -1.083 | -0.246 | 2.262 |
| H20 | 0.460 | 2.330 | 0.290 |
| H21 | 2.796 | 2.287 | -0.582 |
| H22 | 3.050 | -1.882 | 0.327 |
| H23 | 0.727 | -1.837 | 1.186 |

Bonds of each atom but hydrogen, with their lengths:
C1: C2 1.206, H14 1.062
C2: C1 1.206, C3 1.461
C3: C2 1.461, C4 1.508, H15 1.089, H16 1.090
C4: C3 1.508, N5 1.464, C6 1.487, H17 1.083
N5: C4 1.464, C6 1.469, H18 1.013
C6: C4 1.487, N5 1.469, C7 1.487, H19 1.084
C7: C6 1.487, C8 1.392, C13 1.396
C8: C7 1.392, C9 1.390, H20 1.081
C9: C8 1.390, C10 1.386, H21 1.080
C10: C9 1.386, Cl11 1.734, C12 1.389
Cl11: C10 1.734
C12: C10 1.389, C13 1.387, H22 1.079
C13: C7 1.396, C12 1.387, H23 1.082

Triple bond: C1#C2
Aromatic bonds: C7:C8, C7:C13, C8:C9, C9:C10, C10:C12, C12:C13

SMILES: C#CC[C@@H]1N[C@@H]1c1ccc(Cl)cc1

| atom | x (Å) | y (Å) | z (Å) |
| --- | --- | --- | --- |
| N1 | -0.545 | -3.523 | -1.127 |
| N2 | 0.168 | -2.689 | -1.426 |
| C3 | 0.958 | -1.690 | -1.700 |
| C4 | 1.021 | -0.564 | -0.793 |
| C5 | 0.337 | -0.417 | 0.353 |
| C6 | 0.449 | 0.791 | 1.228 |
| C7 | -0.794 | 1.671 | 1.294 |
| N8 | -1.588 | 1.637 | 0.193 |
| O9 | -1.028 | 2.379 | 2.252 |
| H10 | 1.536 | -1.782 | -2.601 |
| H11 | 1.703 | 0.217 | -1.104 |
| H12 | -0.347 | -1.196 | 0.677 |
| H13 | 0.671 | 0.518 | 2.259 |
| H14 | 1.264 | 1.430 | 0.882 |
| H15 | -1.391 | 1.016 | -0.568 |
| H16 | -2.414 | 2.204 | 0.182 |

Bonds of each atom but hydrogen, with their lengths:
N1: N2 1.137
N2: N1 1.137, C3 1.303
C3: N2 1.303, C4 1.447, H10 1.074
C4: C3 1.447, C5 1.343, H11 1.082
C5: C4 1.343, C6 1.496, H12 1.086
C6: C5 1.496, C7 1.524, H13 1.089, H14 1.092
C7: C6 1.524, N8 1.358, O9 1.214
N8: C7 1.358, H15 1.002, H16 1.002
O9: C7 1.214

Double bonds: N1=N2, N2=C3, C4=C5, C7=O9

SMILES: [N-]=[N+]=C/C=C/CC(N)=O

| atom | x (Å) | y (Å) | z (Å) |
| --- | --- | --- | --- |
| C1 | 0.957 | 2.130 | -2.981 |
| C2 | 0.694 | 1.520 | -1.680 |
| C3 | 0.475 | 1.003 | -0.610 |
| C4 | 0.164 | 0.426 | 0.701 |
| C5 | -0.203 | 1.539 | 1.696 |
| N6 | 0.791 | 2.582 | 1.883 |
| C7 | -0.962 | -0.607 | 0.597 |
| C8 | -0.590 | -1.804 | -0.233 |
| C9 | 0.184 | -2.918 | 0.409 |
| C10 | -1.259 | -3.120 | 0.026 |
| H11 | 0.844 | 3.211 | -2.929 |
| H12 | 0.261 | 1.753 | -3.729 |
| H13 | 1.968 | 1.909 | -3.316 |
| H14 | 1.061 | -0.082 | 1.073 |
| H15 | -0.406 | 1.078 | 2.665 |
| H16 | -1.131 | 2.007 | 1.363 |
| H17 | 1.650 | 2.184 | 2.242 |
| H18 | 1.019 | 2.994 | 0.987 |
| H19 | -1.217 | -0.941 | 1.608 |
| H20 | -1.850 | -0.120 | 0.186 |
| H21 | -0.342 | -1.585 | -1.264 |
| H22 | 0.939 | -3.424 | -0.171 |
| H23 | 0.410 | -2.820 | 1.463 |
| H24 | -1.474 | -3.762 | -0.813 |
| H25 | -1.986 | -3.157 | 0.824 |

Bonds of each atom but hydrogen, with their lengths:
C1: C2 1.461, H11 1.088, H12 1.089, H13 1.088
C2: C1 1.461, C3 1.208
C3: C2 1.208, C4 1.466
C4: C3 1.466, C5 1.537, C7 1.532, H14 1.096
C5: C4 1.537, N6 1.453, H15 1.092, H16 1.091
N6: C5 1.453, H17 1.013, H18 1.012
C7: C4 1.532, C8 1.503, H19 1.095, H20 1.093
C8: C7 1.503, C9 1.501, C10 1.499, H21 1.083
C9: C8 1.501, C10 1.507, H22 1.078, H23 1.082
C10: C8 1.499, C9 1.507, H24 1.078, H25 1.080

Triple bond: C2#C3

SMILES: CC#C[C@@H](CN)CC1CC1

| atom | x (Å) | y (Å) | z (Å) |
| --- | --- | --- | --- |
| C1 | -2.259 | -1.531 | -2.269 |
| C2 | -0.929 | -0.829 | -2.273 |
| O3 | 0.115 | -1.422 | -2.437 |
| C4 | -0.950 | 0.675 | -2.040 |
| C5 | -1.277 | 0.987 | -0.602 |
| C6 | -0.421 | 0.831 | 0.421 |
| C7 | 0.933 | 0.327 | 0.285 |
| C8 | 1.784 | 0.195 | 1.303 |
| O9 | 1.401 | 0.574 | 2.582 |
| C10 | 2.275 | 0.280 | 3.563 |
| F11 | 2.512 | -1.028 | 3.652 |
| F12 | 3.455 | 0.878 | 3.382 |
| F13 | 1.761 | 0.697 | 4.702 |
| H14 | -2.114 | -2.606 | -2.299 |
| H15 | -2.830 | -1.251 | -1.383 |
| H16 | -2.835 | -1.214 | -3.141 |
| H17 | -1.698 | 1.126 | -2.691 |
| H18 | 0.029 | 1.063 | -2.315 |
| H19 | -2.274 | 1.348 | -0.385 |
| H20 | -0.751 | 1.090 | 1.418 |
| H21 | 1.289 | 0.005 | -0.683 |
| H22 | 2.787 | -0.192 | 1.207 |

Bonds of each atom but hydrogen, with their lengths:
C1: C2 1.504, H14 1.085, H15 1.091, H16 1.092
C2: C1 1.504, O3 1.212, C4 1.522
O3: C2 1.212
C4: C2 1.522, C5 1.507, H17 1.089, H18 1.088
C5: C4 1.507, C6 1.343, H19 1.082
C6: C5 1.343, C7 1.451, H20 1.082
C7: C6 1.451, C8 1.333, H21 1.080
C8: C7 1.333, O9 1.388, H22 1.079
O9: C8 1.388, C10 1.346
C10: O9 1.346, F11 1.332, F12 1.335, F13 1.317
F11: C10 1.332
F12: C10 1.335
F13: C10 1.317

Double bonds: C2=O3, C5=C6, C7=C8

SMILES: CC(=O)C/C=C\C=C/OC(F)(F)F

| atom | x (Å) | y (Å) | z (Å) |
| --- | --- | --- | --- |
| C1 | 1.019 | 2.456 | -0.641 |
| C2 | -0.021 | 1.628 | 0.056 |
| O3 | -0.345 | 1.815 | 1.209 |
| C4 | -0.663 | 0.530 | -0.775 |
| C5 | -1.443 | -0.461 | 0.069 |
| Br6 | -2.379 | -1.690 | -1.145 |
| C7 | -0.649 | -1.265 | 1.088 |
| C8 | 0.503 | -2.106 | 0.529 |
| C9 | 1.659 | -1.301 | 0.129 |
| N10 | 2.555 | -0.640 | -0.183 |
| H11 | 1.904 | 1.836 | -0.789 |
| H12 | 0.666 | 2.770 | -1.623 |
| H13 | 1.272 | 3.320 | -0.033 |
| H14 | -1.342 | 1.018 | -1.478 |
| H15 | 0.097 | 0.040 | -1.383 |
| H16 | -2.244 | 0.054 | 0.590 |
| H17 | -0.270 | -0.563 | 1.830 |
| H18 | -1.337 | -1.940 | 1.593 |
| H19 | 0.170 | -2.690 | -0.331 |
| H20 | 0.842 | -2.807 | 1.288 |

Bonds of each atom but hydrogen, with their lengths:
C1: C2 1.501, H11 1.091, H12 1.090, H13 1.086
C2: C1 1.501, O3 1.212, C4 1.519
O3: C2 1.212
C4: C2 1.519, C5 1.518, H14 1.092, H15 1.090
C5: C4 1.518, Br6 1.965, C7 1.522, H16 1.085
Br6: C5 1.965
C7: C5 1.522, C8 1.532, H17 1.089, H18 1.088
C8: C7 1.532, C9 1.464, H19 1.092, H20 1.087
C9: C8 1.464, N10 1.156
N10: C9 1.156

Double bond: C2=O3
Triple bond: C9#N10

SMILES: CC(=O)C[C@@H](Br)CCC#N

| atom | x (Å) | y (Å) | z (Å) |
| --- | --- | --- | --- |
| C1 | -0.504 | -3.252 | -1.563 |
| C2 | 0.534 | -2.429 | -1.419 |
| C3 | 0.492 | -1.005 | -0.926 |
| C4 | 1.539 | -0.813 | 0.180 |
| C5 | 1.638 | 0.632 | 0.668 |
| C6 | 2.064 | 1.562 | -0.428 |
| C7 | 1.362 | 2.624 | -0.827 |
| C8 | 2.550 | 0.694 | 1.897 |
| N9 | 3.127 | 1.900 | 2.127 |
| O10 | 2.716 | -0.261 | 2.630 |
| C11 | -0.884 | -0.568 | -0.488 |
| C12 | -1.450 | -1.047 | 0.696 |
| C13 | -2.712 | -0.640 | 1.099 |
| C14 | -3.434 | 0.260 | 0.311 |
| C15 | -4.740 | 0.685 | 0.722 |
| N16 | -5.795 | 1.029 | 1.053 |
| C17 | -2.884 | 0.744 | -0.875 |
| C18 | -1.617 | 0.329 | -1.264 |
| H19 | -1.513 | -2.950 | -1.320 |
| H20 | -0.360 | -4.257 | -1.933 |
| H21 | 1.525 | -2.785 | -1.680 |
| H22 | 0.782 | -0.364 | -1.766 |
| H23 | 2.513 | -1.131 | -0.201 |
| H24 | 1.321 | -1.456 | 1.031 |
| H25 | 0.654 | 0.953 | 1.026 |
| H26 | 3.003 | 1.327 | -0.919 |
| H27 | 1.709 | 3.261 | -1.627 |
| H28 | 0.417 | 2.873 | -0.362 |
| H29 | 2.953 | 2.684 | 1.528 |
| H30 | 3.667 | 2.015 | 2.964 |
| H31 | -0.899 | -1.748 | 1.309 |
| H32 | -3.143 | -1.013 | 2.017 |
| H33 | -3.447 | 1.439 | -1.482 |
| H34 | -1.189 | 0.708 | -2.182 |

Bonds of each atom but hydrogen, with their lengths:
C1: C2 1.332, H19 1.081, H20 1.081
C2: C1 1.332, C3 1.508, H21 1.085
C3: C2 1.508, C4 1.535, C11 1.509, H22 1.096
C4: C3 1.535, C5 1.528, H23 1.093, H24 1.089
C5: C4 1.528, C6 1.499, C8 1.532, H25 1.095
C6: C5 1.499, C7 1.334, H26 1.085
C7: C6 1.334, H27 1.080, H28 1.082
C8: C5 1.532, N9 1.357, O10 1.215
N9: C8 1.357, H29 1.002, H30 1.003
O10: C8 1.215
C11: C3 1.509, C12 1.397, C18 1.394
C12: C11 1.397, C13 1.386, H31 1.082
C13: C12 1.386, C14 1.397, H32 1.081
C14: C13 1.397, C15 1.434, C17 1.394
C15: C14 1.434, N16 1.158
N16: C15 1.158
C17: C14 1.394, C18 1.389, H33 1.081
C18: C11 1.394, C17 1.389, H34 1.081

Double bonds: C1=C2, C6=C7, C8=O10
Triple bond: C15#N16
Aromatic bonds: C11:C12, C11:C18, C12:C13, C13:C14, C14:C17, C17:C18

SMILES: C=C[C@H](C[C@H](C=C)C(N)=O)c1ccc(C#N)cc1

| atom | x (Å) | y (Å) | z (Å) |
| --- | --- | --- | --- |
| C1 | 2.782 | 0.722 | -1.579 |
| C2 | 1.527 | 0.236 | -1.652 |
| C3 | 1.278 | -1.180 | -1.211 |
| O4 | 0.543 | -1.274 | 0.013 |
| C5 | 1.205 | -0.830 | 1.110 |
| C6 | 0.592 | -0.628 | 2.284 |
| C7 | -0.824 | -0.798 | 2.553 |
| C8 | -1.844 | -1.261 | 1.752 |
| C9 | -3.102 | -1.262 | 2.406 |
| C10 | -3.034 | -0.804 | 3.692 |
| S11 | -1.434 | -0.368 | 4.111 |
| N12 | 0.443 | 0.928 | -2.176 |
| C13 | 0.685 | 2.311 | -2.519 |
| C14 | -0.873 | 0.703 | -1.594 |
| H15 | 3.580 | 0.074 | -1.252 |
| H16 | 3.044 | 1.729 | -1.862 |
| H17 | 2.235 | -1.692 | -1.101 |
| H18 | 0.675 | -1.717 | -1.941 |
| H19 | 2.267 | -0.656 | 0.991 |
| H20 | 1.222 | -0.303 | 3.100 |
| H21 | -1.680 | -1.594 | 0.742 |
| H22 | -4.020 | -1.593 | 1.944 |
| H23 | -3.831 | -0.700 | 4.406 |
| H24 | 0.938 | 2.920 | -1.642 |
| H25 | -0.211 | 2.719 | -2.980 |
| H26 | 1.502 | 2.379 | -3.234 |
| H27 | -1.616 | 1.156 | -2.248 |
| H28 | -0.968 | 1.139 | -0.593 |
| H29 | -1.085 | -0.357 | -1.519 |

Bonds of each atom but hydrogen, with their lengths:
C1: C2 1.348, H15 1.079, H16 1.078
C2: C1 1.348, C3 1.504, N12 1.389
C3: C2 1.504, O4 1.431, H17 1.091, H18 1.089
O4: C3 1.431, C5 1.356
C5: O4 1.356, C6 1.340, H19 1.083
C6: C5 1.340, C7 1.451, H20 1.081
C7: C6 1.451, C8 1.377, S11 1.728
C8: C7 1.377, C9 1.418, H21 1.076
C9: C8 1.418, C10 1.367, H22 1.080
C10: C9 1.367, S11 1.710, H23 1.075
S11: C7 1.728, C10 1.710
N12: C2 1.389, C13 1.445, C14 1.456
C13: N12 1.445, H24 1.097, H25 1.087, H26 1.088
C14: N12 1.456, H27 1.089, H28 1.096, H29 1.084

Double bonds: C1=C2, C5=C6
Aromatic bonds: C7:C8, C7:S11, C8:C9, C9:C10, C10:S11

SMILES: C=C(CO/C=C\c1cccs1)N(C)C

| atom | x (Å) | y (Å) | z (Å) |
| --- | --- | --- | --- |
| N1 | 1.286 | 2.992 | 0.037 |
| C2 | 0.382 | 2.298 | -0.164 |
| C3 | -0.727 | 1.381 | -0.431 |
| C4 | -0.226 | -0.028 | -0.760 |
| C5 | 0.481 | -0.644 | 0.408 |
| C6 | 0.322 | -2.056 | 0.738 |
| O7 | -0.373 | -1.050 | 1.482 |
| H8 | -1.367 | 1.348 | 0.450 |
| H9 | -1.312 | 1.785 | -1.255 |
| H10 | -1.084 | -0.648 | -1.021 |
| H11 | 0.443 | 0.008 | -1.621 |
| H12 | 1.385 | -0.141 | 0.740 |
| H13 | 1.100 | -2.570 | 1.286 |
| H14 | -0.309 | -2.674 | 0.112 |

Bonds of each atom but hydrogen, with their lengths:
N1: C2 1.157
C2: N1 1.157, C3 1.464
C3: C2 1.464, C4 1.531, H8 1.089, H9 1.088
C4: C3 1.531, C5 1.498, H10 1.090, H11 1.091
C5: C4 1.498, C6 1.459, O7 1.431, H12 1.086
C6: C5 1.459, O7 1.431, H13 1.082, H14 1.083
O7: C5 1.431, C6 1.431

Triple bond: N1#C2

SMILES: N#CCC[C@@H]1CO1